Calculated bonds broken and formed (isolated molecules, 298.15 K, bond dissociation enthalpies in kcal/mol, ±0.5 kcal/mol)

COC(=O)C(N)C1CC1 + ClCl → COC(=O)C(Cl)C1CC1 + NCl; broken C-N in COC(=O)C(N)C1CC1 76.8, Cl-Cl in ClCl 57.8; formed C-Cl in COC(=O)C(Cl)C1CC1 72.0, N-Cl in NCl 61.3; ΔH 134.6 - 133.3 = 1.3 kcal/mol

COCCC([SiH3])(OC)OC + Cl → COC([SiH3])(CCCl)OC + CO; broken C-O in COCCC([SiH3])(OC)OC 85.4, Cl-H in Cl 103.0; formed C-Cl in COC([SiH3])(CCCl)OC 83.9, O-H in CO 104.7; ΔH 188.4 - 188.6 = -0.2 kcal/mol